# Computed bond strengths (isolated molecules, 298.15 K, some bonds left out, ±2 kJ/mol)

## NCC=CC=NC(F)(F)F

| bond | radicals formed | bond dissociation enthalpy (kJ/mol) |
| --- | --- | --- |
| C-C | [CH]=CCN + [CH]=NC(F)(F)F | 459.3 |
| C-F | NCC=CC=N[C](F)F + [F] | 456.3 |
| C-H | NC[C]=CC=NC(F)(F)F + [H] | 455.3 |
| C-H | NCC=[C]C=NC(F)(F)F + [H] | 449.2 |
| C-H | NCC=C[C]=NC(F)(F)F + [H] | 419.6 |
| N-H | [NH]CC=CC=NC(F)(F)F + [H] | 419.2 |
| C-C | [CH2]N + [CH]=CC=NC(F)(F)F | 400.6 |
| C-N | [N]=CC=CCN + F[C](F)F | 371.4 |
| C-H | N[CH]C=CC=NC(F)(F)F + [H] | 298.3 |
| C-N | [NH2] + [CH2]C=CC=NC(F)(F)F | 279.8 |

## NN=CC=Cc1ccc(C(F)(F)F)cc1

| bond | radicals formed | bond dissociation enthalpy (kJ/mol) |
| --- | --- | --- |
| C-C | [CH]=CC=NN + FC(F)(F)c1cc[c]cc1 | 496.0 |
| C-F | NN=CC=Cc1ccc([C](F)F)cc1 + [F] | 488.3 |
| C-H | NN=CC=Cc1c[c]c(C(F)(F)F)cc1 + [H] | 476.7 |
| C-H | NN=CC=Cc1[c]cc(C(F)(F)F)cc1 + [H] | 471.8 |
| C-C | NN=CC=Cc1cc[c]cc1 + F[C](F)F | 464.0 |
| C-C | [CH]=NN + [CH]=Cc1ccc(C(F)(F)F)cc1 | 458.0 |
| C-H | NN=CC=[C]c1ccc(C(F)(F)F)cc1 + [H] | 441.3 |
| C-H | NN=[C]C=Cc1ccc(C(F)(F)F)cc1 + [H] | 428.2 |
| C-H | NN=C[C]=Cc1ccc(C(F)(F)F)cc1 + [H] | 417.6 |
| N-H | [NH]N=CC=Cc1ccc(C(F)(F)F)cc1 + [H] | 350.3 |
| N-N | [NH2] + [N]=CC=Cc1ccc(C(F)(F)F)cc1 | 271.5 |

## Nc1ccc(C=CC=NC=O)cc1

| bond | radicals formed | bond dissociation enthalpy (kJ/mol) |
| --- | --- | --- |
| C-C | Nc1cc[c]cc1 + [CH]=CC=NC=O | 510.3 |
| C-H | Nc1[c]cc(C=CC=NC=O)cc1 + [H] | 474.4 |
| C-H | Nc1ccc(C=[C]C=NC=O)cc1 + [H] | 470.4 |
| C-H | Nc1c[c]c(C=CC=NC=O)cc1 + [H] | 470.2 |
| C-C | [CH]=Cc1ccc(N)cc1 + [CH]=NC=O | 458.5 |
| C-N | [NH2] + O=CN=CC=Cc1cc[c]cc1 | 442.3 |
| C-H | Nc1ccc([C]=CC=NC=O)cc1 + [H] | 441.2 |
| C-H | Nc1ccc(C=C[C]=NC=O)cc1 + [H] | 417.7 |
| N-H | [NH]c1ccc(C=CC=NC=O)cc1 + [H] | 375.8 |
| C-N | [N]=CC=Cc1ccc(N)cc1 + [CH]=O | 328.3 |
| C-H | Nc1ccc(C=CC=N[C]=O)cc1 + [H] | 280.3 |

## Nc1ccc(C=CC=NCO)cc1

| bond | radicals formed | bond dissociation enthalpy (kJ/mol) |
| --- | --- | --- |
| C-C | Nc1cc[c]cc1 + [CH]=CC=NCO | 505.6 |
| C-H | Nc1[c]cc(C=CC=NCO)cc1 + [H] | 473.9 |
| C-H | Nc1c[c]c(C=CC=NCO)cc1 + [H] | 469.8 |
| C-C | [CH]=Cc1ccc(N)cc1 + [CH]=NCO | 447.3 |
| C-H | Nc1ccc(C=[C]C=NCO)cc1 + [H] | 445.4 |
| C-N | [NH2] + OCN=CC=Cc1cc[c]cc1 | 440.2 |
| C-H | Nc1ccc([C]=CC=NCO)cc1 + [H] | 438.9 |
| O-H | Nc1ccc(C=CC=NC[O])cc1 + [H] | 434.7 |
| C-H | Nc1ccc(C=C[C]=NCO)cc1 + [H] | 411.4 |
| N-H | [NH]c1ccc(C=CC=NCO)cc1 + [H] | 373.1 |
| C-O | [CH2]N=CC=Cc1ccc(N)cc1 + [OH] | 323.9 |
| C-N | [N]=CC=Cc1ccc(N)cc1 + [CH2]O | 319.4 |
| C-H | Nc1ccc(C=CC=N[CH]O)cc1 + [H] | 289.8 |

## Nc1ccc(C=CC=NCl)cc1

| bond | radicals formed | bond dissociation enthalpy (kJ/mol) |
| --- | --- | --- |
| C-C | Nc1cc[c]cc1 + [CH]=CC=NCl | 505.5 |
| C-H | Nc1[c]cc(C=CC=NCl)cc1 + [H] | 474.2 |
| C-H | Nc1c[c]c(C=CC=NCl)cc1 + [H] | 469.9 |
| C-N | [NH2] + ClN=CC=Cc1cc[c]cc1 | 441.4 |
| C-H | Nc1ccc(C=[C]C=NCl)cc1 + [H] | 440.9 |
| C-H | Nc1ccc([C]=CC=NCl)cc1 + [H] | 439.9 |
| N-H | [NH]c1ccc(C=CC=NCl)cc1 + [H] | 374.3 |
| Cl-N | [N]=CC=Cc1ccc(N)cc1 + [Cl] | 235.8 |

## O=C(O)C=CC=NBr

| bond | radicals formed | bond dissociation enthalpy (kJ/mol) |
| --- | --- | --- |
| C-H | O=C(O)[C]=CC=NBr + [H] | 474.7 |
| O-H | [O]C(=O)C=CC=NBr + [H] | 463.0 |
| C-O | O=[C]C=CC=NBr + [OH] | 457.2 |
| C-H | O=C(O)C=[C]C=NBr + [H] | 444.7 |
| C-C | O=[C]O + [CH]=CC=NBr | 436.6 |
| Br-N | [N]=CC=CC(=O)O + [Br] | 189.7 |